# Calculated reaction energies (gas phase, 298.15 K, machine-learned potential, ±0.5 kcal/mol)

| reaction | type | reaction enthalpy (kcal/mol) |
| --- | --- | --- |
| COCOCN + ClCl → COC(Cl)OCN + Cl | chlorination of a saturated carbon | -33.8 |
| COCOCN + ClCl → COCOC(N)Cl + Cl | chlorination of a saturated carbon | -33.1 |
| COCOCO + ClCl → OCOCOCCl + Cl | chlorination of a saturated carbon | -31.3 |
| COCOCO + ClCl → COC(Cl)OCO + Cl | chlorination of a saturated carbon | -32.7 |
| COCOCOC + ClCl → COCOCOCCl + Cl | chlorination of a saturated carbon | -31.8 |
| COCOCOC + ClCl → COCOC(Cl)OC + Cl | chlorination of a saturated carbon | -33.5 |